Torsional profiles, computed (isolated molecules, the rest relaxed at each angle, atoms numbered as in the SMILES, hydrogens last, ±0.1 kcal/mol)

C/C=C/c1ccc(F)cc1:

C2-C3-C4-C5 angle (degrees)  torsional energy (kcal/mol)
-150                         0.2
-120                         1.8
-90                          3.3
-60                          1.8
-30                          0.2
0                            0.0
30                           0.2
60                           1.8
90                           3.3
120                          1.8
150                          0.2
180                          0.0

ClC[N@@]1C[C@@H]1c1ccco1:

C4-C5-C6-C7 angle (degrees)  torsional energy (kcal/mol)
-150                         1.3
-120                         1.1
-90                          0.2
-60                          0.1
-30                          1.0
0                            0.9
30                           1.0
60                           2.0
90                           3.1
120                          1.6
150                          0.3
180                          0.4

CC(=O)Nc1cccnc1:

C1-C2-N4-C5 angle (degrees)  torsional energy (kcal/mol)
-150                         1.4
-120                         6.4
-90                          10.8
-60                          5.3
-30                          2.6
0                            1.8
30                           2.6
60                           5.3
90                           10.8
120                          6.4
150                          1.4
180                          0.0

CCc1ccc([Si](C)(C)C)cc1:

C5-C6-Si7-C8 angle (degrees)  torsional energy (kcal/mol)
-150                          0.1
-120                          0.0
-90                           0.1
-60                           0.0
-30                           0.1
0                             0.0
30                            0.1
60                            0.0
90                            0.1
120                           0.0
150                           0.1
180                           0.0

CO[SiH2]C=O:

O2-Si3-C4-O5 angle (degrees)  torsional energy (kcal/mol)
-150                          0.9
-120                          1.0
-90                           1.0
-60                           0.7
-30                           0.2
0                             0.0
30                            0.2
60                            0.7
90                            1.0
120                           1.0
150                           0.9
180                           0.9